Conformers (computed, gas phase, atoms numbered as in the SMILES, hydrogens last, ±0.4 kJ/mol):

NS(=O)(=O)[C@H]1CC[C@H]2CC[C@@H](C(F)F)C[C@@H]2O1

| conformer | shape | relative energy (kJ/mol) |
| --- | --- | --- |
| 1 | H18-N1-S2-O3 44°; N1-S2-C5-C6 179°; C10-C11-C12-F13 -179°; S2 on C5 axial; C9 on C8 equatorial; C15 on C16 equatorial; C7 on C8 equatorial; C12 on C11 axial; O17 on C16 equatorial | 0.0 |
| 2 | H18-N1-S2-O3 121°; N1-S2-C5-C6 174°; C10-C11-C12-F13 -179°; S2 on C5 axial; C9 on C8 equatorial; C15 on C16 equatorial; C7 on C8 equatorial; C12 on C11 axial; O17 on C16 equatorial | 1.8 |
| 3 | H18-N1-S2-O3 -54°; N1-S2-C5-C6 -179°; C10-C11-C12-F13 67°; S2 on C5 axial; C9 on C8 equatorial; C15 on C16 equatorial; C7 on C8 equatorial; C12 on C11 axial; O17 on C16 equatorial | 4.3 |
| 4 | H18-N1-S2-O3 -139°; N1-S2-C5-C6 174°; C10-C11-C12-F13 -58°; S2 on C5 axial; C9 on C8 equatorial; C15 on C16 equatorial; C7 on C8 equatorial; C12 on C11 axial; O17 on C16 equatorial | 6.6 |
| 5 | H18-N1-S2-O3 126°; N1-S2-C5-C6 68°; C10-C11-C12-F13 67°; S2 on C5 axial; C9 on C8 equatorial; C15 on C16 equatorial; C7 on C8 equatorial; C12 on C11 axial; O17 on C16 equatorial | 13.5 |

NS(=O)(=O)[C@H]1CC[C@@H]2CC[C@H](C(F)F)C[C@H]2O1

| conformer | shape | relative energy (kJ/mol) |
| --- | --- | --- |
| 1 | H18-N1-S2-O3 44°; N1-S2-C5-C6 -172°; C10-C11-C12-F13 -67°; S2 on C5 equatorial; C9 on C8 equatorial; C15 on C16 equatorial; C7 on C8 equatorial; C12 on C11 axial; O17 on C16 equatorial | 0.0 |
| 2 | H18-N1-S2-O3 44°; N1-S2-C5-C6 -173°; C10-C11-C12-F13 -61°; S2 on C5 equatorial; C9 on C8 equatorial; C15 on C16 equatorial; C7 on C8 equatorial; C12 on C11 axial; O17 on C16 equatorial | 1.0 |
| 3 | H18-N1-S2-O3 -147°; N1-S2-C5-C6 179°; C10-C11-C12-F13 61°; S2 on C5 equatorial; C9 on C8 equatorial; C15 on C16 equatorial; C7 on C8 equatorial; C12 on C11 axial; O17 on C16 equatorial | 1.7 |
| 4 | H18-N1-S2-O3 -117°; N1-S2-C5-C6 -65°; C10-C11-C12-F13 176°; S2 on C5 equatorial; C9 on C8 equatorial; C15 on C16 equatorial; C7 on C8 equatorial; C12 on C11 axial; O17 on C16 equatorial | 3.7 |
| 5 | H18-N1-S2-O3 -130°; N1-S2-C5-C6 65°; C10-C11-C12-F13 -61°; S2 on C5 equatorial; C9 on C8 equatorial; C15 on C16 equatorial; C7 on C8 equatorial; C12 on C11 axial; O17 on C16 equatorial | 9.4 |